# Bonds broken and formed (calculated, gas phase, 298.15 K, bond dissociation enthalpies in kJ/mol, ±1.8 kJ/mol)

NC(O)Cl + bromine (BrBr) -> OC(Cl)Br + NBr: ΔH 83.0 kJ/mol
  broken: C-N in NC(O)Cl 377.0, Br-Br in bromine (BrBr) 192.5
  formed: C-Br in OC(Cl)Br 268.7, N-Br in NBr 217.8

OC(Cl)C(F)(F)F + water (O) -> hydrogen peroxide (OO) + FC(F)(F)CCl: ΔH 269.2 kJ/mol
  broken: O-C in OC(Cl)C(F)(F)F 398.4, O-H in water (O) 496.4
  formed: O-O in hydrogen peroxide (OO) 209.5, C-H in FC(F)(F)CCl 416.1